# Calculated conformers (isolated molecules, atoms numbered as in the SMILES, hydrogens last, ±0.4 kJ/mol)

## C1CO[C@H]2[C@@H](C1)CC[C@H]1SCCC[C@@H]21

conformer,shape,relative energy (kJ/mol)
1,differs in other angles,0.00
2,differs in other angles,4.90
3,differs in other angles,12.08
4,differs in other angles,22.59
5,differs in other angles,25.90

## C1CO[C@H]2[C@H]3CCC[C@@H]3S[C@@H]2C1

conformer,shape,relative energy (kJ/mol)
1,C5 on C4 equatorial; S10 on C11 equatorial,0.00
2,differs in other angles,19.15

## C1C[C@H]2[C@H]3OCCC[C@@H]3S[C@H]2C1

conformer,shape,relative energy (kJ/mol)
1,C3 on C4 equatorial; S10 on C9 equatorial,0.00
2,C3 on C4 equatorial; S10 on C9 equatorial,3.36
3,differs in other angles,26.00
4,differs in other angles,29.75

## C1C[C@H]2[C@@H]3OCCC[C@H]3S[C@@H]2C1

conformer,shape,relative energy (kJ/mol)
1,C3 on C4 equatorial; S10 on C9 equatorial,0.00
2,differs in other angles,23.12

## C1CO[C@H]2C[C@@H](NCc3nnns3)C[C@H]2C1

conformer,shape,relative energy (kJ/mol)
1,C5-C6-N7-C8 -70°; C6-N7-C8-C9 -169°; N7-C8-C9-N10 -159°; C5 on C4 equatorial; C14 on C15 axial; hydrogen bond N7-H···O3 2.29 Å,0.00
2,C5-C6-N7-C8 69°; C6-N7-C8-C9 -155°; N7-C8-C9-N10 -161°; C5 on C4 equatorial; C14 on C15 axial,6.79
3,C5-C6-N7-C8 -88°; C6-N7-C8-C9 59°; N7-C8-C9-N10 -94°; C5 on C4 equatorial; C14 on C15 axial,8.92
4,C5-C6-N7-C8 70°; C6-N7-C8-C9 -171°; N7-C8-C9-N10 -75°; C5 on C4 equatorial; C14 on C15 axial,14.98

## C1CO[C@H]2C[C@@H](NCc3nnns3)C[C@@H]2C1

conformer,shape,relative energy (kJ/mol)
1,C5-C6-N7-C8 -69°; C6-N7-C8-C9 171°; N7-C8-C9-N10 158°; C5 on C4 equatorial; C14 on C15 equatorial,0.00
2,C5-C6-N7-C8 -64°; C6-N7-C8-C9 -60°; N7-C8-C9-N10 -46°; C5 on C4 equatorial; C14 on C15 equatorial,2.41
3,C5-C6-N7-C8 -63°; C6-N7-C8-C9 -56°; N7-C8-C9-N10 99°; C5 on C4 equatorial; C14 on C15 equatorial,5.34
4,C5-C6-N7-C8 -69°; C6-N7-C8-C9 98°; N7-C8-C9-N10 -155°; C5 on C4 equatorial; C14 on C15 equatorial,5.62
5,C5-C6-N7-C8 -161°; C6-N7-C8-C9 -65°; N7-C8-C9-N10 -67°; C5 on C4 equatorial; C14 on C15 equatorial,9.24